Calculated conformers (gas phase, atoms numbered as in the SMILES, hydrogens last, machine-learned potential, ±0.004 eV)

CP(C)/C(=N/O)c1[nH]c(C(=O)Oc2ccccc2)nc1Cl:

conformer: shape | energy above the lowest (eV)
1: C1-P2-C4-N5 11°; C4-N5-O6-H28 -179°; P2-C4-C7-N8 167°; N8-C9-C10-O11 0°; C9-C10-O12-C13 -179°; hydrogen bond N8-H···O6 1.99 Å | 0.000
2: C1-P2-C4-N5 113°; C4-N5-O6-H28 -179°; P2-C4-C7-N8 166°; N8-C9-C10-O11 0°; C9-C10-O12-C13 179°; hydrogen bond N8-H···O6 2.00 Å | 0.000
3: C1-P2-C4-N5 -113°; C4-N5-O6-H28 179°; P2-C4-C7-N8 -166°; N8-C9-C10-O11 -1°; C9-C10-O12-C13 179°; hydrogen bond N8-H···O6 2.00 Å | 0.002
4: C1-P2-C4-N5 113°; C4-N5-O6-H28 -178°; P2-C4-C7-N8 166°; N8-C9-C10-O11 179°; C9-C10-O12-C13 179°; hydrogen bond N8-H···O6 1.98 Å | 0.065

CP(C)/C(=N/O)c1c([N+](=O)[O-])cc([Si](C)(C)C)nc1[N+](=O)[O-]:

1: C1-P2-C4-N5 -96°; C4-N5-O6-H29 -178°; P2-C4-C7-C8 59°; C7-C8-N9-O10 36°; C12-C13-Si14-C15 -125° | 0.000
2: C1-P2-C4-N5 28°; C4-N5-O6-H29 -178°; P2-C4-C7-C8 59°; C7-C8-N9-O10 -151°; C12-C13-Si14-C15 118° | 0.002
3: C1-P2-C4-N5 6°; C4-N5-O6-H29 -180°; P2-C4-C7-C8 121°; C7-C8-N9-O10 142°; C12-C13-Si14-C15 1° | 0.006

CP(C)/C(=N/O)c1ccccc1:

1: C1-P2-C4-N5 -117°; C4-N5-O6-H19 177°; P2-C4-C7-C8 46° | 0.000
2: C1-P2-C4-N5 130°; C4-N5-O6-H19 180°; P2-C4-C7-C8 93° | 0.083

CP(C)/C(=N\O)c1ccccc1:

1: C1-P2-C4-N5 -158°; C4-N5-O6-H19 -175°; P2-C4-C7-C8 52° | 0.000
2: C1-P2-C4-N5 -48°; C4-N5-O6-H19 179°; P2-C4-C7-C8 -30° | 0.086
3: C1-P2-C4-N5 128°; C4-N5-O6-H19 0°; P2-C4-C7-C8 93° | 0.167

CP(C)/C(=N/O)c1cnc(C(F)(F)F)c(N)c1:

1: C1-P2-C4-N5 -15°; C4-N5-O6-H24 178°; P2-C4-C7-C8 -131°; N9-C10-C11-F12 -8°; C10-C15-N16-H26 -27° | 0.000
2: C1-P2-C4-N5 13°; C4-N5-O6-H24 -178°; P2-C4-C7-C8 127°; N9-C10-C11-F12 114°; C10-C15-N16-H26 -26° | 0.003
3: C1-P2-C4-N5 118°; C4-N5-O6-H24 -176°; P2-C4-C7-C8 -44°; N9-C10-C11-F12 -7°; C10-C15-N16-H26 -26° | 0.004
4: C1-P2-C4-N5 117°; C4-N5-O6-H24 -176°; P2-C4-C7-C8 -45°; N9-C10-C11-F12 -116°; C10-C15-N16-H26 162° | 0.012

CP(C)/C(=N\O)c1cnc(C(F)(F)F)c(N)c1:

1: C1-P2-C4-N5 153°; C4-N5-O6-H24 176°; P2-C4-C7-C8 132°; N9-C10-C11-F12 9°; C10-C15-N16-H26 161° | 0.000
2: C1-P2-C4-N5 -160°; C4-N5-O6-H24 -175°; P2-C4-C7-C8 50°; N9-C10-C11-F12 116°; C10-C15-N16-H26 -26° | 0.003
3: C1-P2-C4-N5 -170°; C4-N5-O6-H24 -176°; P2-C4-C7-C8 -90°; N9-C10-C11-F12 -127°; C10-C15-N16-H26 -27° | 0.022
4: C1-P2-C4-N5 70°; C4-N5-O6-H24 176°; P2-C4-C7-C8 -95°; N9-C10-C11-F12 7°; C10-C15-N16-H26 162° | 0.045